A distorted molecule, computed positions (Å), relaxed positions (Å), forces (kJ/mol/Å, ±0.9) and work on the way back, half of force times distance (kJ/mol). Atoms in the order of the SMILES, hydrogens last

N=C(Cc1cccs1)OCCF

atom  x (Å)   y (Å)   z (Å)   x0 (Å)  y0 (Å)  z0 (Å)  Fx (kJ/mol/Å)  Fy (kJ/mol/Å)  Fz (kJ/mol/Å)  work (kJ/mol)
N1    0.628   1.023   0.553   0.563   1.017   0.603   -456.1         420.6          337.5          22.0
C2    -0.417  0.335   0.626   -0.468  0.281   0.587   -223.3         -268.7         -114.9         15.2
C3    -0.572  -1.113  -0.021  -0.638  -1.095  -0.016  216.6          159.4          313.7          -4.9
C4    0.624   -1.752  -0.559  0.625   -1.687  -0.548  -179.4         20.3           679.6          4.3
C5    1.005   -1.765  -1.757  1.103   -1.638  -1.828  -56.5          320.8          -787.6         45.6
C6    2.228   -2.226  -2.088  2.364   -2.277  -1.978  341.2          -425.8         557.0          64.7
C7    2.721   -2.898  -0.800  2.823   -2.798  -0.803  -235.9         301.0          -300.8         3.5
S8    1.733   -2.491  0.539   1.728   -2.514  0.481   -11.1          -35.2          -127.6         4.1
O9    -1.687  0.674   1.117   -1.634  0.670   1.137   267.2          -41.6          -56.1          6.6
C10   -1.650  1.954   1.732   -1.648  1.965   1.740   163.1          106.1          -136.0         0.2
C11   -1.920  3.073   0.504   -1.808  3.061   0.723   603.6          236.6          1085.3         151.2
F12   -3.088  2.986   0.174   -3.067  2.989   0.144   -633.7         -73.4          -351.0         -1.5
H13   1.241   0.504   0.133   1.333   0.535   0.151   473.5          -341.5         -286.8         13.9
H14   -1.264  -1.011  -0.718  -1.367  -1.008  -0.824  -300.9         54.0           -328.3         33.0
H15   -1.010  -1.741  0.694   -1.096  -1.736  0.738   -65.7          -72.7          128.6          5.5
H16   0.477   -1.119  -2.509  0.562   -1.163  -2.635  5.1            -91.4          66.0           -1.9
H17   2.855   -2.324  -2.918  2.900   -2.349  -2.911  13.5           19.6           -134.7         -0.4
H18   3.657   -3.194  -0.539  3.738   -3.336  -0.626  246.5          -112.9         10.5           17.5
H19   -2.565  2.011   2.243   -2.502  1.954   2.412   -81.3          2.7            136.6          8.9
H20   -0.640  1.962   2.378   -0.726  2.122   2.298   -239.1         80.1           -137.5         22.2
H21   -1.698  4.116   1.161   -1.720  4.030   1.216   -85.2          -198.1         -146.2         5.4
H22   -1.039  3.044   0.043   -1.065  2.979   -0.064  237.9          -60.0          -407.2         20.6

Sum of the work: 435.7 kJ/mol. Energy above the relaxed shape: 455.2 kJ/mol